Bond strengths (computed, gas phase, 298.15 K, ±0.5 kcal/mol):

NCCOC(=O)C(O)C=O

bond	radicals formed	bond dissociation enthalpy (kcal/mol)
O-H	NCCOC(=O)C([O])C=O + [H] (hydrogen atom)	110.1
N-H	[NH]CCOC(=O)C(O)C=O + [H] (hydrogen atom)	101.6
C-H	NC[CH]OC(=O)C(O)C=O + [H] (hydrogen atom)	100.7
C-O	NCC[O] + O=[C]C(O)C=O	100.6
C-O	[CH2]CN + [O]C(=O)C(O)C=O	93.4
C-H	NCCOC(=O)C(O)[C]=O + [H] (hydrogen atom)	90.6
C-H	N[CH]COC(=O)C(O)C=O + [H] (hydrogen atom)	90.0
C-N	[NH2] (amino radical) + [CH2]COC(=O)C(O)C=O	88.1
C-O	NCCOC(=O)[CH]C=O + [OH] (hydroxyl radical)	86.2
C-C	[CH2]N + [CH2]OC(=O)C(O)C=O	84.8
C-H	NCCOC(=O)[C](O)C=O + [H] (hydrogen atom)	77.3
C-C	NCCO[C]=O + O=C[CH]O	70.7
C-C	NCCOC(=O)[CH]O + [CH]=O (formyl radical)	67.0

FC1C=CCCC1[SiH3]

bond	radicals formed	bond dissociation enthalpy (kcal/mol)
C-H	FC1[C]=CCCC1[SiH3] + [H] (hydrogen atom)	110.7
C-H	FC1C=[C]CCC1[SiH3] + [H] (hydrogen atom)	109.2
C-F	[F] (fluorine atom) + [SiH3]C1[CH]C=CCC1	97.7
C-H	FC1C=CC[CH]C1[SiH3] + [H] (hydrogen atom)	97.3
C-H	FC1C=CCC[C]1[SiH3] + [H] (hydrogen atom)	95.3
Si-H	FC1C=CCCC1[SiH2] + [H] (hydrogen atom)	92.8
C-H	FC1C=C[CH]CC1[SiH3] + [H] (hydrogen atom)	84.6
C-Si	FC1[CH]CCC=C1 + [SiH3]	84.0
C-H	F[C]1C=CCCC1[SiH3] + [H] (hydrogen atom)	83.3

CC(=O)Nc1cnccc1C(F)(F)F

bond	radicals formed	bond dissociation enthalpy (kcal/mol)
C-F	CC(=O)Nc1cnccc1[C](F)F + [F] (fluorine atom)	117.0
C-H	CC(=O)Nc1cnc[c]c1C(F)(F)F + [H] (hydrogen atom)	113.8
C-H	CC(=O)Nc1cn[c]cc1C(F)(F)F + [H] (hydrogen atom)	108.9
C-N	CC([NH])=O + FC(F)(F)c1[c]cncc1	107.3
C-H	CC(=O)Nc1[c]nccc1C(F)(F)F + [H] (hydrogen atom)	106.2
C-C	CC(=O)Nc1[c]ccnc1 + F[C](F)F	105.1
C-H	[CH2]C(=O)Nc1cnccc1C(F)(F)F + [H] (hydrogen atom)	98.0
N-H	CC(=O)[N]c1cnccc1C(F)(F)F + [H] (hydrogen atom)	96.2
C-C	[CH3] (methyl radical) + O=[C]Nc1cnccc1C(F)(F)F	86.9
C-N	C[C]=O (acetyl radical) + [NH]c1cnccc1C(F)(F)F	81.0

CN(C)c1cccc(CCBr)c1

bond	radicals formed	bond dissociation enthalpy (kcal/mol)
C-H	CN(C)c1cc[c]c(CCBr)c1 + [H] (hydrogen atom)	113.9
C-H	CN(C)c1c[c]cc(CCBr)c1 + [H] (hydrogen atom)	112.3
C-H	CN(C)c1[c]ccc(CCBr)c1 + [H] (hydrogen atom)	111.5
C-H	CN(C)c1[c]c(CCBr)ccc1 + [H] (hydrogen atom)	111.3
C-C	CN(C)c1c[c]ccc1 + [CH2]CBr	100.8
C-H	CN(C)c1cccc(C[CH]Br)c1 + [H] (hydrogen atom)	99.2
C-N	C[N]C + BrCCc1c[c]ccc1	94.8
C-H	[CH2]N(C)c1cccc(CCBr)c1 + [H] (hydrogen atom)	90.2
C-H	CN(C)c1cccc([CH]CBr)c1 + [H] (hydrogen atom)	86.7
C-C	[CH2]c1cccc(N(C)C)c1 + [CH2]Br	78.6
C-Br	[CH2]Cc1cccc(N(C)C)c1 + [Br] (bromine atom)	72.1
C-N	[CH3] (methyl radical) + C[N]c1cccc(CCBr)c1	70.2